## Calculated electron affinities of radicals (isolated molecules, 298.15 K, from a machine-learned potential, ±2 kJ/mol)

radical	anion	electron affinity (kJ/mol)
[NH]Cc1cocc1Cl	[NH-]Cc1cocc1Cl	99.2
N#C[CH]CC=C=O	N#C[CH-]CC=C=O	169.7
[C]#CCC#CCC(C)(C)C	[C-]#CCC#CCC(C)(C)C	295.4
O=C([N]CCl)NC[N+](=O)[O-]	O=C([N-]CCl)NC[N+](=O)[O-]	354.8
O=C([N]C[N+](=O)[O-])NCCl	O=C([N-]C[N+](=O)[O-])NCCl	362.9